Distorted molecules: calculated forces (kcal/mol/Å, ±0.2) and positions (Å); atoms in the order of the SMILES, hydrogens last

C#CCOC(=S)CC(=O)O

Energy above the relaxed shape: 3.9 kcal/mol

Forces:
C1 -63.4 15.7 33.5
C2 17.2 -7.0 -15.0
C3 5.8 -0.8 -4.8
O4 5.5 14.2 -5.7
C5 -5.0 -35.5 -23.7
S6 -6.8 22.5 15.9
C7 -4.7 19.7 10.9
C8 -27.4 0.7 -51.6
O9 24.6 -5.9 37.8
O10 -2.1 16.3 -1.7
H11 33.4 -7.8 -16.8
H12 2.5 -16.8 3.8
H13 3.0 7.6 6.2
H14 2.2 -3.5 0.9
H15 10.8 -5.1 0.2
H16 4.5 -14.2 10.0

Positions:
C1 3.635 0.948 -1.116
C2 2.578 1.199 -0.563
C3 1.293 1.511 0.079
O4 0.338 0.481 -0.268
C5 -0.891 0.654 0.212
S6 -1.434 1.845 1.122
C7 -1.754 -0.521 -0.250
C8 -1.435 -1.741 0.589
O9 -0.667 -1.782 1.477
O10 -2.127 -2.805 0.103
H11 4.526 0.740 -1.575
H12 0.926 2.517 -0.215
H13 1.387 1.456 1.156
H14 -1.577 -0.724 -1.305
H15 -2.816 -0.250 -0.132
H16 -1.921 -3.549 0.658

N#C[C@@H](O)Cc1cccs1

Energy above the relaxed shape: 6.1 kcal/mol

Forces:
N1 48.4 63.8 -52.6
C2 -44.9 -59.5 57.4
C3 -13.9 -23.9 -18.8
O4 6.7 3.9 9.1
C5 -8.3 27.1 6.7
C6 11.3 8.1 -10.6
C7 -16.0 6.8 32.2
C8 9.1 -27.5 -6.6
C9 21.4 -33.3 -36.2
S10 -7.5 0.6 13.0
H11 6.0 -0.6 -4.1
H12 -3.9 5.4 -0.4
H13 -2.8 -13.2 8.3
H14 5.8 -1.1 -3.1
H15 -1.3 9.4 0.0
H16 1.7 5.2 -11.4
H17 -11.9 28.8 16.8

Positions:
N1 -1.494 -2.659 -0.556
C2 -0.883 -1.847 -1.190
C3 -0.079 -0.796 -1.875
O4 -0.921 0.216 -2.362
C5 1.084 -0.354 -1.009
C6 0.569 0.336 0.233
C7 0.303 -0.219 1.435
C8 -0.228 0.749 2.406
C9 -0.331 2.002 1.896
S10 0.235 2.034 0.235
H11 0.299 -1.283 -2.768
H12 -1.245 0.689 -1.590
H13 1.684 0.357 -1.612
H14 1.654 -1.225 -0.707
H15 0.438 -1.282 1.641
H16 -0.489 0.465 3.431
H17 -0.634 2.891 2.338

O/N=C(\C[SiH3])Cc1ccccc1

Energy above the relaxed shape: 12.1 kcal/mol

Forces:
O1 -41.9 -43.2 47.8
N2 9.6 23.8 -11.7
C3 10.0 -21.6 2.4
C4 0.2 -7.3 -22.1
Si5 28.9 2.4 -5.3
C6 27.2 2.0 -14.6
C7 -70.1 -8.1 -7.9
C8 31.3 33.7 -56.0
C9 -61.8 -21.7 -11.3
C10 44.4 14.1 40.3
C11 -31.4 -4.0 -46.5
C12 58.4 -13.4 57.6
H13 30.1 42.2 -35.2
H14 -1.7 6.7 -4.6
H15 -12.2 -7.5 28.0
H16 2.7 -6.0 0.8
H17 -25.5 2.1 11.2
H18 -0.6 4.2 -5.0
H19 1.8 14.1 -2.6
H20 1.5 -7.0 10.0
H21 13.0 -9.4 30.5
H22 16.8 10.4 -10.2
H23 -27.3 -9.3 -4.0
H24 1.3 -0.4 12.9
H25 -4.7 3.2 -4.7

Positions:
O1 3.349 0.001 -1.581
N2 2.613 0.867 -0.729
C3 1.839 0.267 0.081
C4 1.726 -1.214 0.122
Si5 0.490 -1.873 -1.172
C6 1.011 1.101 1.025
C7 -0.415 0.905 0.769
C8 -1.246 0.226 1.728
C9 -2.559 0.011 1.446
C10 -3.144 0.389 0.207
C11 -2.356 1.116 -0.664
C12 -1.037 1.355 -0.458
H13 3.792 0.598 -2.113
H14 2.685 -1.711 -0.050
H15 1.401 -1.530 1.074
H16 0.817 -3.257 -1.521
H17 -0.852 -1.844 -0.717
H18 0.615 -1.069 -2.385
H19 1.305 2.121 0.865
H20 1.268 0.866 2.044
H21 -0.813 -0.125 2.610
H22 -3.224 -0.527 2.157
H23 -4.164 0.263 0.010
H24 -2.774 1.412 -1.637
H25 -0.386 1.839 -1.170

C=CCC(=O)Cc1ccc(Cl)cc1

Energy above the relaxed shape: 40.4 kcal/mol

Forces:
C1 0.1 0.2 -0.1
C2 -0.4 0.2 -0.1
C3 -0.2 -0.4 -0.7
C4 -0.4 -0.5 -0.8
O5 0.1 0.1 0.5
C6 0.7 0.8 0.1
C7 -18.5 6.9 31.3
C8 35.6 -20.4 -2.4
C9 -60.9 21.8 120.3
C10 179.4 -86.0 -164.6
Cl11 -56.8 36.1 -26.0
C12 -49.3 23.0 55.4
C13 -23.4 17.5 -33.6
H14 -0.1 -0.1 0.2
H15 0.0 -0.1 0.0
H16 0.2 -0.2 0.2
H17 0.3 0.4 0.3
H18 0.0 -0.1 0.1
H19 -0.1 -0.5 0.3
H20 0.1 -0.2 -0.2
H21 -0.9 0.6 -1.6
H22 -1.5 -1.8 23.4
H23 -4.4 2.6 -0.9
H24 0.2 -0.1 -1.2

Positions:
C1 2.853 0.495 -0.962
C2 2.781 0.288 0.352
C3 1.651 0.762 1.218
C4 0.907 -0.393 1.867
O5 0.861 -0.523 3.070
C6 0.211 -1.376 0.939
C7 -0.846 -0.694 0.109
C8 -1.955 -0.119 0.731
C9 -2.931 0.534 -0.008
C10 -3.013 0.725 -1.260
Cl11 -4.005 1.428 -2.319
C12 -1.704 0.047 -2.032
C13 -0.733 -0.601 -1.276
H14 3.693 0.140 -1.542
H15 2.077 1.038 -1.485
H16 3.576 -0.255 0.851
H17 2.015 1.396 2.024
H18 0.945 1.332 0.609
H19 -0.221 -2.156 1.562
H20 0.958 -1.824 0.283
H21 -2.055 -0.181 1.807
H22 -3.789 0.980 0.473
H23 -1.618 0.114 -3.106
H24 0.123 -1.040 -1.773

COC/C=C\c1cccc([N+](=O)[O-])c1

Energy above the relaxed shape: 13.8 kcal/mol

Forces:
C1 36.1 -37.9 -54.5
O2 -6.7 8.1 20.0
C3 -20.5 29.1 -65.7
C4 32.1 25.7 -53.8
C5 -56.1 -31.0 44.9
C6 -39.1 27.4 -6.2
C7 7.6 -11.1 -23.0
C8 12.6 4.6 -33.9
C9 -1.4 5.9 -49.6
C10 -51.6 12.2 -19.8
N11 14.0 9.3 30.4
O12 -1.6 -5.9 -5.2
O13 7.9 -5.4 -18.8
C14 58.4 -22.7 38.4
H15 -7.6 36.1 16.6
H16 -3.3 3.4 7.7
H17 -8.7 -14.0 19.5
H18 -8.8 -22.1 16.6
H19 9.4 -1.6 32.5
H20 13.1 -6.0 23.1
H21 17.5 5.1 2.1
H22 16.1 -4.8 10.3
H23 -15.0 2.1 31.9
H24 8.1 -7.9 29.4
H25 -12.6 1.3 6.8

Positions:
C1 2.418 0.180 -2.232
O2 1.049 -0.038 -2.421
C3 0.343 1.089 -1.958
C4 -1.148 0.834 -2.040
C5 -1.865 0.410 -1.042
C6 -1.408 -0.006 0.314
C7 -2.266 0.221 1.436
C8 -1.853 -0.142 2.714
C9 -0.575 -0.668 2.939
C10 0.254 -0.871 1.821
N11 1.559 -1.432 2.009
O12 1.854 -1.776 3.153
O13 2.336 -1.427 1.080
C14 -0.189 -0.568 0.489
H15 2.883 -0.803 -2.609
H16 2.720 0.343 -1.206
H17 2.797 1.001 -2.913
H18 0.602 1.967 -2.651
H19 0.636 1.429 -1.003
H20 -1.651 1.060 -3.014
H21 -2.956 0.273 -1.197
H22 -3.271 0.625 1.215
H23 -2.545 0.030 3.476
H24 -0.214 -0.906 3.888
H25 0.511 -0.778 -0.328

COc1ccc(/C=N\OC(=O)CC(=O)O)cc1

Energy above the relaxed shape: 9.9 kcal/mol

Forces:
C1 -27.2 21.5 6.3
O2 9.9 -1.1 3.0
C3 4.2 8.1 -16.2
C4 -54.8 19.7 -32.1
C5 41.6 -21.6 -37.2
C6 -33.9 21.4 15.7
C7 4.7 -12.8 15.8
N8 -4.1 5.2 -20.4
O9 6.2 -6.3 12.3
C10 -31.8 36.8 -18.0
O11 33.5 -26.9 3.3
C12 20.9 -21.3 43.0
C13 16.6 -0.7 -24.6
O14 -0.1 -0.2 2.7
O15 -12.0 66.4 14.6
C16 4.6 3.1 24.9
C17 27.2 -22.3 -18.7
H18 6.0 -22.0 6.2
H19 6.5 5.2 5.3
H20 0.6 -2.3 -13.2
H21 35.0 -17.7 40.0
H22 -17.7 11.5 11.0
H23 5.1 0.0 -4.6
H24 -11.1 10.1 -24.4
H25 -13.2 0.8 -3.0
H26 -4.7 -61.4 0.2
H27 8.7 -4.4 2.4
H28 -20.5 11.1 5.7

Positions:
C1 -1.399 1.126 4.890
O2 -0.216 0.460 4.574
C3 0.064 0.284 3.273
C4 1.288 -0.352 3.001
C5 1.599 -0.583 1.696
C6 0.827 -0.186 0.586
C7 1.311 -0.469 -0.747
N8 0.873 -0.250 -1.920
O9 -0.333 0.502 -1.933
C10 -0.838 0.690 -3.165
O11 -1.853 1.364 -3.261
C12 -0.079 0.153 -4.363
C13 -0.077 -1.362 -4.295
O14 -0.876 -2.049 -3.730
O15 0.933 -1.885 -5.078
C16 -0.390 0.481 0.869
C17 -0.746 0.734 2.218
H18 -1.450 2.175 4.485
H19 -2.272 0.570 4.503
H20 -1.449 1.182 5.990
H21 1.839 -0.684 3.794
H22 2.540 -1.127 1.434
H23 2.218 -1.057 -0.764
H24 -0.598 0.457 -5.227
H25 0.974 0.479 -4.351
H26 0.790 -2.793 -5.041
H27 -1.074 0.836 0.104
H28 -1.652 1.237 2.400

CO/C=C\[C@@H]1C[C@@H]1C1CCC1

Energy above the relaxed shape: 9.1 kcal/mol

Forces:
C1 41.3 5.7 17.4
O2 -18.8 -36.1 10.2
C3 -7.7 0.9 -7.4
C4 5.8 46.2 -25.8
C5 24.8 -42.9 28.5
C6 24.4 16.1 45.1
C7 -22.1 6.0 5.5
C8 -27.1 25.7 -9.4
C9 17.5 6.0 48.7
C10 -1.8 15.9 -52.6
C11 23.7 -27.9 -18.0
H12 -9.5 4.6 -10.2
H13 -4.0 1.6 -1.0
H14 -9.8 4.1 0.1
H15 -2.2 -4.8 -3.6
H16 -3.9 -16.5 6.5
H17 -4.5 13.7 -14.1
H18 -16.8 16.7 -27.4
H19 -2.1 -10.8 -18.0
H20 3.1 -3.6 4.3
H21 6.8 -2.6 2.0
H22 -0.6 3.2 -17.8
H23 -9.4 -17.9 -17.4
H24 -7.6 -3.2 5.9
H25 7.0 -2.2 31.1
H26 -5.6 -2.2 -2.2
H27 -0.8 4.4 19.3

Positions:
C1 -2.694 -3.341 1.384
O2 -1.968 -2.076 1.380
C3 -2.180 -1.396 0.243
C4 -1.623 -0.222 0.043
C5 -0.760 0.493 0.981
C6 -0.590 1.948 0.966
C7 0.578 1.106 0.515
C8 0.961 1.081 -0.923
C9 2.171 1.994 -1.236
C10 3.065 0.717 -1.060
C11 1.785 -0.115 -1.297
H12 -2.399 -3.817 2.334
H13 -2.322 -3.968 0.571
H14 -3.757 -3.202 1.318
H15 -2.856 -1.826 -0.476
H16 -1.830 0.351 -0.873
H17 -0.661 -0.030 1.953
H18 -1.108 2.506 0.254
H19 -0.502 2.473 1.941
H20 1.395 1.042 1.213
H21 0.062 1.275 -1.527
H22 2.187 2.383 -2.227
H23 2.390 2.832 -0.511
H24 3.881 0.627 -1.796
H25 3.489 0.618 -0.104
H26 1.694 -1.004 -0.676
H27 1.700 -0.395 -2.375

C=C/C=C(/CC=C)C(=O)COC

Energy above the relaxed shape: 10.0 kcal/mol

Forces:
C1 0.7 1.3 0.2
C2 -1.2 0.0 -0.1
C3 3.1 -0.3 0.8
C4 1.9 -14.1 0.8
C5 -1.8 -0.4 -0.8
C6 -0.7 -0.1 0.8
C7 0.4 0.2 -0.1
C8 62.1 -87.5 53.8
O9 -71.0 107.5 -61.3
C10 5.2 -5.7 4.9
O11 0.3 -0.4 2.5
C12 0.9 -0.1 -0.8
H13 -0.2 0.0 0.0
H14 0.1 -0.2 0.1
H15 -0.7 -0.2 0.0
H16 -0.1 0.0 -0.4
H17 0.4 -0.2 -0.2
H18 0.1 0.1 0.1
H19 0.5 -0.1 -0.2
H20 -0.2 -0.3 -0.1
H21 0.0 0.1 -0.2
H22 0.8 0.2 0.3
H23 -0.5 0.2 -0.1
H24 -0.1 0.0 -0.1
H25 0.0 -0.2 0.0
H26 0.1 0.1 0.1

Positions:
C1 3.684 0.702 0.809
C2 2.511 0.104 0.563
C3 1.259 0.839 0.620
C4 0.020 0.372 0.368
C5 -1.184 1.268 0.423
C6 -2.175 0.896 1.493
C7 -1.964 0.012 2.468
C8 -0.212 -1.057 0.002
O9 0.452 -2.072 0.565
C10 -1.269 -1.338 -1.061
O11 -1.193 -0.461 -2.160
C12 -0.025 -0.682 -2.926
H13 4.614 0.155 0.764
H14 3.733 1.752 1.066
H15 2.476 -0.950 0.329
H16 1.351 1.895 0.862
H17 -0.857 2.298 0.583
H18 -1.689 1.258 -0.546
H19 -3.129 1.410 1.446
H20 -1.028 -0.521 2.564
H21 -2.730 -0.194 3.202
H22 -2.255 -1.205 -0.612
H23 -1.155 -2.381 -1.366
H24 -0.063 0.002 -3.767
H25 0.879 -0.483 -2.344
H26 0.009 -1.711 -3.294